**Computed dissociation curves (gas phase, molecules kept rigid in the shapes that they have in contact, zero with the same shapes far apart, ±0.004 eV)**

C=NCC(=O)O and CN(C)C, H···N:

distance (Å): energy (eV)
1.26: -0.173
1.46: -0.604
1.66: -0.695
1.86: -0.648
2.06: -0.554
2.36: -0.406
2.66: -0.288
3.16: -0.159
3.66: -0.091
4.66: -0.034
5.66: -0.014
7.66: -0.004

C#C and O=c1cccc[nH]1, C···O:

2.72: -0.129
2.92: -0.231
3.12: -0.254
3.32: -0.241
3.52: -0.213
3.82: -0.165
4.12: -0.123
4.62: -0.074
5.12: -0.045
6.12: -0.019
7.12: -0.009
9.12: -0.003

FC(F)C(Cl)Cl and C, Cl···C:

3.45: -0.024
3.65: -0.053
3.85: -0.060
4.05: -0.056
4.25: -0.048
4.55: -0.036
4.85: -0.025
5.35: -0.014
5.85: -0.008
6.85: -0.003
7.85: -0.001
9.85: 0.000

C=C/C=C/CF and C, C···C:

3.44: -0.026
3.64: -0.050
3.84: -0.055
4.04: -0.052
4.24: -0.045
4.54: -0.034
4.84: -0.025
5.34: -0.014
5.84: -0.008
6.84: -0.003
7.84: -0.001
9.84: 0.000

CCCC(Cl)Cl and Oc1ccccc1, Cl···O:

2.98: -0.187
3.18: -0.287
3.38: -0.311
3.58: -0.297
3.78: -0.266
4.08: -0.213
4.38: -0.165
4.88: -0.105
5.38: -0.068
6.38: -0.030
7.38: -0.015
9.38: -0.005

C=C=CCN and CBr, H···Br:

2.44: -0.130
2.64: -0.188
2.84: -0.201
3.04: -0.193
3.24: -0.176
3.54: -0.146
3.84: -0.119
4.34: -0.082
4.84: -0.057
5.84: -0.027
6.84: -0.014
8.84: -0.005